Computed bonds broken and formed (gas phase, 298.15 K, bond dissociation enthalpies in kJ/mol, machine-learned potential, ±2 kJ/mol):

NNC1CCCCCC1 + water (O) -> hydroxylamine (NO) + NC1CCCCCC1
Broken: N-N in NNC1CCCCCC1 270.0, O-H in water (O) 496.4
Formed: N-O in hydroxylamine (NO) 265.9, N-H in NC1CCCCCC1 419.1
ΔH = 766.4 - 685.0 = 81.4 kJ/mol

C#CCOC(=O)OCN(C)C + methane (C) -> CCN(C)C + C#CCOC(=O)O
Broken: C-O in C#CCOC(=O)OCN(C)C 362.6, C-H in methane (C) 438.0
Formed: C-C in CCN(C)C 339.8, O-H in C#CCOC(=O)O 462.7
ΔH = 800.6 - 802.5 = -1.9 kJ/mol

Nc1cc(O)ccn1 + hydrogen peroxide (OO) -> Oc1ccnc(O)c1 + hydroxylamine (NO)
Broken: C-N in Nc1cc(O)ccn1 440.4, O-O in hydrogen peroxide (OO) 209.5
Formed: C-O in Oc1ccnc(O)c1 482.5, N-O in hydroxylamine (NO) 265.9
ΔH = 649.9 - 748.4 = -98.5 kJ/mol